Effects of one substituent, calculated (gas phase, 298.15 K, machine-learned potential, ±0.02 eV)

Bond dissociation enthalpy:

substituent: molecule; product; bond dissociation enthalpy (eV)
methoxy: COCNC(=O)NCOC(C)=O; COC[N]C(=O)NCOC(C)=O + [H]; 4.591
cyano: CC(=O)OCNC(=O)NCC#N; CC(=O)OCNC(=O)[N]CC#N + [H]; 4.544
nitro: CC(=O)OCNC(=O)NC[N+](=O)[O-]; CC(=O)OCNC(=O)[N]C[N+](=O)[O-] + [H]; 4.715
vinyl: C=CCNC(=O)NCOC(C)=O; C=CC[N]C(=O)NCOC(C)=O + [H]; 4.509
dimethylamino: CC(=O)OCNC(=O)NCN(C)C; CC(=O)OCNC(=O)[N]CN(C)C + [H]; 4.497

substituent: molecule; product; bond dissociation enthalpy (eV)
propynyl: CC#CCSSCBr; CC#CCS[S] + [CH2]Br; 2.492
acetoxy: CC(=O)OCSSCBr; CC(=O)OCS[S] + [CH2]Br; 2.573
methylthio: CSCSSCBr; CSCS[S] + [CH2]Br; 2.529
cyanomethyl: N#CCCSSCBr; N#CCCS[S] + [CH2]Br; 2.523
bromo: BrCSSCBr; [CH2]Br + [S]SCBr; 2.531

Deprotonation enthalpy:

substituent: molecule; product; deprotonation enthalpy (eV)
formyl: COC(=O)c1cccc(CCC=O)c1; COC(=O)c1cccc(C[CH-]C=O)c1; 15.391
methylsulfonyl: COC(=O)c1cccc(CCS(C)(=O)=O)c1; COC(=O)c1cccc(C[CH-]S(C)(=O)=O)c1; 15.696
nitro: COC(=O)c1cccc(CC[N+](=O)[O-])c1; COC(=O)c1cccc(C[CH-][N+](=O)[O-])c1; 15.122
acetyl: COC(=O)c1cccc(CCC(C)=O)c1; COC(=O)c1cccc(C[CH-]C(C)=O)c1; 15.512
methoxycarbonyl: COC(=O)CCc1cccc(C(=O)OC)c1; COC(=O)[CH-]Cc1cccc(C(=O)OC)c1; 15.793